# Calculated isomers (gas phase, 298.15 K)

## C15H16O2S (±0.8 kcal/mol)

| isomer | relative enthalpy (kcal/mol) |
| --- | --- |
| COc1ccc([C@H](c2ccccc2)[S@@](C)=O)cc1 | 24.2 |
| Cc1ccc([C@H](c2ccccc2)S(C)(=O)=O)cc1 | 1.0 |
| CS(=O)(=O)[C@H](Cc1ccccc1)c1ccccc1 | 0.0 |
| COc1ccc(CSCOc2ccccc2)cc1 | 19.9 |
| CS(=O)(=O)c1cccc(CCc2ccccc2)c1 | 1.0 |
| COc1ccc([C@H](CC=O)Cc2cccs2)cc1 | 18.6 |

## C6H3F3O2S (±0.5 kcal/mol)

| isomer | relative enthalpy (kcal/mol) |
| --- | --- |
| O=C(O)c1ccc(C(F)(F)F)s1 | 0.0 |
| O=Cc1ccc(OC(F)(F)F)s1 | 25.5 |

## C6H9NO3S (±0.5 kcal/mol)

| isomer | relative enthalpy (kcal/mol) |
| --- | --- |
| CC(=O)C/C=N\OC(=O)CS | 0.0 |
| CSCC(=O)O/N=C/C(C)=O | 2.7 |

## C10H12O2S (±0.6 kcal/mol)

| isomer | relative enthalpy (kcal/mol) |
| --- | --- |
| Cc1ccc(C[C@H](S)C(=O)O)cc1 | 0.0 |
| O=C(CCc1ccccc1)SCO | 14.9 |

## C14H18O2 (±0.3 kcal/mol)

| isomer | relative enthalpy (kcal/mol) |
| --- | --- |
| COC/C(=C/c1ccc(OC)cc1)C1CC1 | 0.2 |
| COC/C(=C\c1ccc(OC)cc1)C1CC1 | 0.0 |

## C8H10O3 (±0.5 kcal/mol)

| isomer | relative enthalpy (kcal/mol) |
| --- | --- |
| C=CCC(=O)C(=O)C[C@H]1CO1 | 18.1 |
| O=CCC(=O)C(=O)CC1CC1 | 2.1 |
| C=C[C@H](O/C=C/C=O)C(C)=O | 7.3 |
| C=C[C@H](C=O)O/C=C/C(C)=O | 10.4 |
| C#CCCC(=O)C(=O)CCO | 16.3 |
| CC#CCC(=O)C(=O)CCO | 14.3 |
| CC(=O)CC#CCOC(C)=O | 0.0 |
| CC#CCC(=O)C(=O)COC | 28.7 |

## C12H15ClFN3O3S (±0.3 kcal/mol)

| isomer | relative enthalpy (kcal/mol) |
| --- | --- |
| C#Cc1[nH]nc2c1N(CC)[C@H](S(C)(=O)=O)OC[C@](F)(Cl)C2 | 0.0 |
| C#Cc1[nH]nc2c1N(CC)[C@H](S(C)(=O)=O)OC[C@@](F)(Cl)C2 | 3.0 |

## C9H21BN2O3Si (±0.3 kcal/mol)

| isomer | relative enthalpy (kcal/mol) |
| --- | --- |
| CC(=O)N[C@H]1C[C@@H]([Si](C)(C)CB(O)O)[C@@H]1N | 7.6 |
| CC(=O)N[C@H]1C[C@H]([Si](C)(C)CB(O)O)[C@H]1N | 0.0 |
| CC(=O)N[C@H]1C[C@H]([Si](C)(C)CB(O)O)[C@@H]1N | 4.5 |
| CC(=O)N[C@H]1C[C@@H]([Si](C)(C)CB(O)O)[C@H]1N | 4.0 |